Computed bonds broken and formed (isolated molecules, 298.15 K, bond dissociation enthalpies in kJ/mol, ±1.9 kJ/mol):

C#CC(F)Cl + hydrogen fluoride, F -> fluoroacetylene, C#CF + FCCl: ΔH 111 kJ/mol
  broken: C-C in C#CC(F)Cl 497, F-H in hydrogen fluoride, F 570
  formed: C-F in fluoroacetylene, C#CF 542, C-H in FCCl 414

CCc1cnno1 + chloromethane, CCl -> methane, C + ClCCc1cnno1: ΔH -13 kJ/mol
  broken: H-C in CCc1cnno1 428, C-Cl in chloromethane, CCl 350
  formed: H-C in methane, C 438, C-Cl in ClCCc1cnno1 353